Computed positions (bohr) and forces (hartree/bohr, ±0.00018), one bond to hydrogen stretched or pressed. Atoms in the order of the SMILES, hydrogens last

molecule,bond,relaxed length (bohr),length (bohr),"force on H, away from its neighbour (hartree/bohr)",energy above the relaxed shape (hartree)
CC[C@](N)(C#N)Cc1ccccc1,C10–H24,2.043,2.451,-0.0815,0.0204

CC[C@](N)(C#N)Cc1ccccc1

C1: at (-4.150, 4.502, 3.631); force (-0.0003, 0.0003, 0.0001)
C2: at (-3.432, 3.593, 0.999); force (0.0007, 0.0001, 0.0004)
C3: at (-1.348, 1.580, 0.965); force (-0.0004, -0.0001, -0.0002)
N4: at (-2.183, -0.641, 2.359); force (-0.0003, 0.0004, -0.0002)
C5: at (0.977, 2.700, 2.073); force (0.0006, 0.0003, 0.0002)
N6: at (2.767, 3.580, 2.971); force (-0.0004, -0.0002, -0.0002)
C7: at (-0.800, 0.815, -1.791); force (0.0009, 0.0000, 0.0004)
C8: at (1.123, -1.263, -2.056); force (-0.0009, -0.0013, -0.0001)
C9: at (3.703, -0.720, -2.104); force (0.0046, 0.0017, 0.0000)
C10: at (5.471, -2.654, -2.292); force (0.0710, 0.0165, -0.0011)
C11: at (4.683, -5.156, -2.441); force (0.0052, -0.0009, -0.0002)
C12: at (2.117, -5.718, -2.402); force (-0.0008, 0.0020, 0.0003)
C13: at (0.350, -3.780, -2.210); force (0.0004, 0.0000, -0.0001)
H14: at (-4.971, 2.986, 4.757); force (0.0001, 0.0001, -0.0001)
H15: at (-2.516, 5.255, 4.633); force (-0.0001, -0.0001, -0.0001)
H16: at (-5.558, 5.996, 3.507); force (0.0002, -0.0001, 0.0000)
H17: at (-2.796, 5.188, -0.143); force (-0.0001, 0.0000, 0.0000)
H18: at (-5.065, 2.757, 0.064); force (-0.0003, -0.0001, -0.0002)
H19: at (-0.842, -2.003, 2.286); force (0.0003, -0.0004, -0.0001)
H20: at (-2.453, -0.211, 4.201); force (0.0000, 0.0000, 0.0003)
H21: at (-0.177, 2.494, -2.809); force (0.0000, 0.0002, -0.0002)
H22: at (-2.600, 0.210, -2.588); force (-0.0002, -0.0002, -0.0001)
H23: at (4.331, 1.221, -1.983); force (-0.0002, 0.0001, 0.0000)
H24: at (7.862, -2.115, -2.331); force (-0.0795, -0.0179, 0.0013)
H25: at (6.060, -6.658, -2.593); force (-0.0005, 0.0002, 0.0000)
H26: at (1.488, -7.656, -2.526); force (0.0002, -0.0005, -0.0001)
H27: at (-1.647, -4.217, -2.183); force (-0.0001, 0.0000, 0.0000)